**Calculated proton affinities (isolated molecules, 298.15 K, ±2 kJ/mol)**

CC(=O)NC1C=CCCC1S(C)(=O)=O:

| ion formed | atom | proton affinity (kJ/mol) |
| --- | --- | --- |
| CC(=[OH+])NC1C=CCCC1S(C)(=O)=O | O | 938.3 |

CC(=O)NC1C=CCCC1c1ccc(C)cc1:

| ion formed | atom | proton affinity (kJ/mol) |
| --- | --- | --- |
| CC(=[OH+])NC1C=CCCC1c1ccc(C)cc1 | O | 944.2 |

CC(=O)OC1C=CCCC1:

| ion formed | atom | proton affinity (kJ/mol) |
| --- | --- | --- |
| CC(=[OH+])OC1C=CCCC1 | O | 854.5 |
| CC(=O)[OH+]C1C=CCCC1 | O | 784.9 |

CC(=O)OC1CCC=CC1c1ccco1:

| ion formed | atom | proton affinity (kJ/mol) |
| --- | --- | --- |
| CC(=[OH+])OC1CCC=CC1c1ccco1 | O | 864.8 |
| CC(=O)[OH+]C1CCC=CC1c1ccco1 | O | 811.1 |

CC(C)C1C=CCCC1Oc1ccccc1:

| ion formed | atom | proton affinity (kJ/mol) |
| --- | --- | --- |
| CC(C)C1C=CCCC1[OH+]c1ccccc1 | O | 844.3 |

CC1CCC=CC1P(C)C:

| ion formed | atom | proton affinity (kJ/mol) |
| --- | --- | --- |
| CC1CCC=CC1[PH+](C)C | P | 976.2 |